Isomers (calculated, isolated molecules, 298.15 K, machine-learned potential, ±1.5 kJ/mol):

**C5H8FNO2**

isomer: ΔH relative to the lowest isomer listed (kJ/mol)
- CC(=O)[C@@H](F)CC(N)=O: 0
- CC(=O)CNC(=O)CF: 27
- C=C(C)N(CF)C(=O)O: 38
- NC(=O)C/C(O)=C/CF: 45
- CC(=O)NC[C@@H](F)C=O: 53
- N#CCC[C@@H](O)[C@H](O)F: 56
- NC(=O)[C@@]1(O)CC[C@@H]1F: 62
- O=CN1CCO[C@@H](F)C1: 63
- CN(CF)C(=O)CC=O: 77
- CC(=O)O[C@@H]1N[C@@H]1CF: 144
- O=[N+]([O-])[C@@H]1CCC[C@H]1F: 297
- O=C[C@@H]1CN(F)CCO1: 317

**C5H5N3O**

- CC(=O)c1cnncn1: 0
- O/N=C/c1cccnn1: 129

**C13H21N3O5S**

- CCO[C@@H]1NC[C@@H](C(=O)[C@@H]2SCCC[C@@H]2C(=O)C[N+](=O)[O-])N1: 0
- CCO[C@@H]1NC[C@@H](C(=O)[C@H]2SCCC[C@H]2C(=O)C[N+](=O)[O-])N1: 1
- CCO[C@@H]1NC[C@@H](C(=O)[C@H]2SCCC[C@@H]2C(=O)C[N+](=O)[O-])N1: 2
- CCO[C@@H]1NC[C@H](C(=O)[C@@H]2SCCC[C@@H]2C(=O)C[N+](=O)[O-])N1: 9

**C7H12N2O5**

- CO[C@@H]1CCN[C@@H](C(=O)O)[C@@H]1[N+](=O)[O-]: 0
- CO[C@@H]1CCN[C@@H](C(=O)O)[C@H]1[N+](=O)[O-]: 2
- CO[C@@H]1CCN[C@H](C(=O)O)[C@H]1[N+](=O)[O-]: 7
- CO[C@@H]1CCN[C@H](C(=O)O)[C@@H]1[N+](=O)[O-]: 14